## Deprotonation enthalpies, computed (isolated molecules, 298.15 K, ±0.5 kcal/mol)

### C#CCC=CCN(C)C

ion formed,atom,deprotonation enthalpy (kcal/mol)
[C-]#CCC=CCN(C)C,C,378.6

### C#CCC=CC[N+](=O)[O-]

ion formed,atom,deprotonation enthalpy (kcal/mol)
C#CCC=C[CH-][N+](=O)[O-],C,341.9
[C-]#CCC=CC[N+](=O)[O-],C,372.4

### C=CCC=CCC#N

ion formed,atom,deprotonation enthalpy (kcal/mol)
C=CCC=C[CH-]C#N,C,355.8